Conformers (calculated, gas phase, atoms numbered as in the SMILES, hydrogens last, ±0.1 kcal/mol)

**CO/C(Cc1ccc(Cl)cc1)=N/CCO**

conformer: shape, relative energy (kcal/mol)
1: C1-O2-C3-C4 -178°; O2-C3-C4-C5 94°; C3-C4-C5-C6 126°; C3-N12-C13-C14 171°; N12-C13-C14-O15 56°; hydrogen bond O15-H···N12 2.26 Å, 0.00
2: C1-O2-C3-C4 -177°; O2-C3-C4-C5 96°; C3-C4-C5-C6 114°; C3-N12-C13-C14 -162°; N12-C13-C14-O15 -56°; hydrogen bond O15-H···N12 2.25 Å, 0.10
3: C1-O2-C3-C4 -177°; O2-C3-C4-C5 97°; C3-C4-C5-C6 -61°; C3-N12-C13-C14 -166°; N12-C13-C14-O15 -56°; hydrogen bond O15-H···N12 2.26 Å, 0.11
4: C1-O2-C3-C4 -178°; O2-C3-C4-C5 106°; C3-C4-C5-C6 -46°; C3-N12-C13-C14 119°; N12-C13-C14-O15 57°; hydrogen bond O15-H···N12 2.27 Å, 0.34
5: C1-O2-C3-C4 179°; O2-C3-C4-C5 -104°; C3-C4-C5-C6 49°; C3-N12-C13-C14 126°; N12-C13-C14-O15 -63°, 0.61

**C[S@@](=O)[C@@H]1C[N@@]1S**

1: C1-S2-C4-C5 146°; C5-N6-S7-H14 36°, 0.00
2: C1-S2-C4-C5 144°; C5-N6-S7-H14 -116°, 0.20

**C[S@@](=O)[C@H]1C[N@@]1S**

1: C1-S2-C4-C5 -142°; C5-N6-S7-H14 40°, 0.00
2: C1-S2-C4-C5 -145°; C5-N6-S7-H14 -137°, 1.41
3: C1-S2-C4-C5 97°; C5-N6-S7-H14 166°, 2.96

**CC(=O)Oc1ccc(CF)o1**

1: C1-C2-O4-C5 -178°; C2-O4-C5-C6 -1°; C7-C8-C9-F10 103°, 0.00
2: C1-C2-O4-C5 180°; C2-O4-C5-C6 0°; C7-C8-C9-F10 0°, 1.95
3: C1-C2-O4-C5 179°; C2-O4-C5-C6 105°; C7-C8-C9-F10 1°, 2.13

**N#CC[C@@H]1CC[C@@H](Oc2ccccc2)C1**

1: C2-C3-C4-C5 61°; C6-C7-O8-C9 -75°; C7-O8-C9-C10 180°, 0.00
2: C2-C3-C4-C5 59°; C6-C7-O8-C9 -75°; C7-O8-C9-C10 174°, 0.10
3: C2-C3-C4-C5 60°; C6-C7-O8-C9 -175°; C7-O8-C9-C10 7°, 0.17
4: C2-C3-C4-C5 58°; C6-C7-O8-C9 -169°; C7-O8-C9-C10 178°, 0.44
5: C2-C3-C4-C5 -61°; C6-C7-O8-C9 -172°; C7-O8-C9-C10 6°, 0.92

**N#CC[C@@H]1CC[C@H](Oc2ccccc2)C1**

1: C2-C3-C4-C5 -177°; C6-C7-O8-C9 175°; C7-O8-C9-C10 173°, 0.00
2: C2-C3-C4-C5 -61°; C6-C7-O8-C9 175°; C7-O8-C9-C10 173°, 0.07
3: C2-C3-C4-C5 -177°; C6-C7-O8-C9 74°; C7-O8-C9-C10 -173°, 0.10
4: C2-C3-C4-C5 -61°; C6-C7-O8-C9 76°; C7-O8-C9-C10 5°, 0.22
5: C2-C3-C4-C5 -180°; C6-C7-O8-C9 173°; C7-O8-C9-C10 1°, 0.36